Geometry (computed, isolated molecules, Å, at the energy minimum):

25
C8H14O2Si
C 0.822 -2.080 -1.565
C 1.180 -2.660 -0.394
H 1.028 3.149 1.145
C -0.869 -1.786 -0.212
H -2.479 -1.647 1.121
H 2.110 -3.158 -0.187
H 1.317 1.961 -1.740
H -0.109 2.839 -1.198
H 2.422 2.283 0.511
C 0.352 1.850 -1.243
H -2.944 -1.527 -0.582
H 1.315 -1.969 -2.513
H -0.279 1.213 -1.862
H 1.642 1.727 1.991
O -0.424 -1.547 -1.478
H -1.728 2.403 1.196
H -0.011 -2.775 1.520
O -2.212 0.187 0.200
C 0.533 1.270 0.161
C 0.073 -2.465 0.493
C -2.196 -1.231 0.151
C 1.457 2.154 1.004
Si -1.105 1.074 1.037
H -0.885 0.458 2.369
H 0.989 0.278 0.076

Structure: CC(C)[SiH2]OCc1ccco1

22
C9H10O2S
H -4.349 -1.299 -0.226
S -2.723 -0.157 1.187
H -0.068 -2.046 -0.324
C 0.319 1.401 1.233
C 0.676 1.572 -0.231
H 2.864 1.553 0.038
O 0.300 2.343 1.993
H 0.927 -0.612 1.549
H -2.424 -2.698 -1.337
H 1.621 0.251 -2.494
C -2.277 -1.956 -0.568
C 2.398 0.384 -1.752
H -0.032 1.022 -0.852
O 2.209 -0.369 -0.549
C -3.296 -1.240 -0.010
C -1.091 -0.656 0.954
C 2.064 1.056 -0.499
H 3.415 0.406 -2.119
H 0.627 2.634 -0.466
C 0.029 -0.013 1.711
H -0.176 0.038 2.778
C -1.010 -1.616 -0.017

Structure: O=C(Cc1cccs1)C[C@@H]1CO1

34
C12H15BrClN3OS
H 1.211 -2.212 2.300
C -0.825 5.121 -0.355
N 0.075 2.090 -2.046
H 2.655 -1.031 1.085
C -1.319 -3.084 1.127
H -1.664 -3.902 1.756
N 2.079 -1.645 0.523
H 0.276 -3.282 -0.353
C -0.621 4.348 -1.460
Cl -0.841 4.843 -3.079
S -0.479 4.206 1.040
C -0.186 3.036 -1.079
H 0.060 -0.125 2.039
C 0.165 -3.242 0.730
C -0.482 -0.323 -0.020
H -1.953 -3.080 0.242
C -0.222 -0.930 1.354
C 0.883 -1.998 1.280
N -0.075 2.834 0.215
H -0.909 -1.073 -0.693
Br -1.384 6.887 -0.309
C -1.414 -1.732 1.866
H -1.203 0.491 0.067
H 0.615 -4.150 1.126
H 2.752 -0.674 -1.184
C 0.564 0.784 -1.979
H -1.309 -1.887 2.941
H 1.387 -1.732 -1.448
H -0.084 2.390 -2.997
C 1.805 -1.001 -0.756
C 0.834 0.175 -0.633
O 0.719 0.191 -3.026
H 1.253 0.936 0.028
H -2.367 -1.228 1.700

Structure: O=C(Nc1nsc(Br)c1Cl)[C@@H]1CN[C@@H]2CCC[C@@H]2C1